Enthalpies of isomers, computed (isolated molecules, 298.15 K)

C9H12F3NO2 (±3 kJ/mol):

| isomer | relative enthalpy (kJ/mol) |
| --- | --- |
| CC(=O)N[C@H]1C[C@@H](C(F)(F)F)CCC1=O | 0.0 |
| CC(=O)N[C@H]1CCC(=O)[C@@H](C(F)(F)F)C1 | 23.9 |
| CC(=O)N[C@H]1C=CCC[C@H]1OC(F)(F)F | 66.2 |
| C=C[C@H](C[C@@H](C=C)C(N)=O)OC(F)(F)F | 147.1 |
| C=C[C@H](NC(C)=O)OC/C=C/C(F)(F)F | 192.0 |
| C#C[C@]1(OCOC(F)(F)F)CCCNC1 | 304.9 |

C5H10N2O3 (±1.9 kJ/mol):

| isomer | relative enthalpy (kJ/mol) |
| --- | --- |
| N=C(CCN)OCC(=O)O | 0.0 |
| CC(=O)C[C@H](NN)C(=O)O | 51.4 |
| N[C@H](O)C(=O)NC[C@H]1CO1 | 85.5 |
| O=C(O)N1CCN(O)CC1 | 94.0 |
| CC(=O)O/C(CCN)=N\O | 139.4 |

C3H6N2O3 (±0.8 kJ/mol):

| isomer | relative enthalpy (kJ/mol) |
| --- | --- |
| O=C(O)[C@H]1N[C@@H]1NO | 0.0 |
| O=C(O)[C@H]1N[C@H]1NO | 5.1 |

C16H19F3N2O2 (±4 kJ/mol):

| isomer | relative enthalpy (kJ/mol) |
| --- | --- |
| FC(F)(F)[C@H](c1ccccc1)[C@]12CC[C@@H]3NCO[C@@H]3[C@H]1NCO2 | 0.0 |
| C#C[C@]12C[C@H](C(=C)C(C)=O)NC[C@@]1(C(C)=O)CCN2C(F)(F)F | 170.6 |
| CC(=O)C[C@H](C)N(N)C#Cc1cc(C)cc([C@@H](O)C(F)(F)F)c1 | 192.7 |

C6H14N2O3S (±0.9 kJ/mol):

| isomer | relative enthalpy (kJ/mol) |
| --- | --- |
| N[C@H]1C[C@@H](O)C[C@H](S(N)(=O)=O)C1 | 0.0 |
| N[C@H]1C[C@H](O)C[C@@H](S(N)(=O)=O)C1 | 8.1 |
| N[C@H]1C[C@H](O)C[C@H](S(N)(=O)=O)C1 | 9.5 |
| N[C@H]1C[C@@H](O)C[C@@H](S(N)(=O)=O)C1 | 10.0 |

C6H11BrOS (±0.8 kJ/mol):

| isomer | relative enthalpy (kJ/mol) |
| --- | --- |
| CS[C@H](Br)CC[C@H]1CO1 | 0.0 |
| CS[C@H](Br)CC[C@@H]1CO1 | 0.5 |

C6H8OS2 (±0.8 kJ/mol):

| isomer | relative enthalpy (kJ/mol) |
| --- | --- |
| C=C/C=C(\SC)C(=O)S | 0.0 |
| C=C/C=C(/SC)C(=O)S | 7.0 |

C8H13F3S (±0.9 kJ/mol):

| isomer | relative enthalpy (kJ/mol) |
| --- | --- |
| CS[C@@H]1CC[C@@H](C(F)(F)F)CC1 | 0.0 |
| CS[C@@H]1CC[C@H](C(F)(F)F)CC1 | 2.7 |